Calculated weakest bonds (gas phase, 298.15 K, ±0.5 kcal/mol)

molecule,weakest bond,bond dissociation enthalpy (kcal/mol)
CP(C)NC(=O)N[N+](=O)[O-],N-N,49.7